Enthalpies of homolysis (computed, gas phase, 298.15 K, ±2 kJ/mol)

carboxymethylcyclohexane, O=C(O)CC1CCCCC1:

bond	radicals formed	enthalpy of homolysis (kJ/mol)
C-O	O=[C]CC1CCCCC1 + hydroxyl radical, [OH]	457.5
O-H	[O]C(=O)CC1CCCCC1 + hydrogen atom, [H]	457.0
C-H	O=C(O)CC1[CH]CCCC1 + hydrogen atom, [H]	415.6
C-H	O=C(O)CC1C[CH]CCC1 + hydrogen atom, [H]	414.7
C-H	O=C(O)CC1CC[CH]CC1 + hydrogen atom, [H]	414.6
C-H	O=C(O)C[C]1CCCCC1 + hydrogen atom, [H]	410.5
C-H	O=C(O)[CH]C1CCCCC1 + hydrogen atom, [H]	393.8
C-C	O=[C]O + [CH2]C1CCCCC1	390.8
C-C	[CH2]C(=O)O + [CH]1CCCCC1	359.3

CC(=O)C(C)CCCl:

bond	radicals formed	enthalpy of homolysis (kJ/mol)
C-H	[CH2]C(CCCl)C(C)=O + hydrogen atom, [H]	424.1
C-H	CC(=O)C(C)[CH]CCl + hydrogen atom, [H]	418.3
C-H	CC(=O)C(C)C[CH]Cl + hydrogen atom, [H]	409.2
C-H	[CH2]C(=O)C(C)CCCl + hydrogen atom, [H]	406.7
C-C	[CH2]C(C)C(C)=O + [CH2]Cl	378.4
C-H	C[C](CCCl)C(C)=O + hydrogen atom, [H]	372.0
C-Cl	[CH2]CC(C)C(C)=O + chlorine atom, [Cl]	360.2
C-C	methyl radical, [CH3] + CC([C]=O)CCCl	355.6
C-C	acetyl radical, C[C]=O + C[CH]CCCl	347.0
C-C	CC(=O)[CH]CCCl + methyl radical, [CH3]	342.1
C-C	C[CH]C(C)=O + [CH2]CCl	336.8

O=CN(Cc1ccc(F)cc1)CC1CO1:

bond	radicals formed	enthalpy of homolysis (kJ/mol)
C-F	O=CN(Cc1cc[c]cc1)CC1CO1 + fluorine atom, [F]	529.7
C-H	O=CN(Cc1c[c]c(F)cc1)CC1CO1 + hydrogen atom, [H]	481.6
C-H	O=CN(Cc1[c]cc(F)cc1)CC1CO1 + hydrogen atom, [H]	476.1
C-H	O=CN(Cc1ccc(F)cc1)CC1[CH]O1 + hydrogen atom, [H]	435.5
C-H	O=CN(C[C]1CO1)Cc1ccc(F)cc1 + hydrogen atom, [H]	432.6
C-C	[CH2]N(C=O)CC1CO1 + Fc1cc[c]cc1	409.9
C-N	formyl radical, [CH]=O + Fc1ccc(C[N]CC2CO2)cc1	404.4
C-H	O=[C]N(Cc1ccc(F)cc1)CC1CO1 + hydrogen atom, [H]	394.0
C-H	O=CN([CH]C1CO1)Cc1ccc(F)cc1 + hydrogen atom, [H]	393.3
C-N	O=C[N]Cc1ccc(F)cc1 + [CH2]C1CO1	389.4
C-C	[CH2]N(C=O)Cc1ccc(F)cc1 + [CH]1CO1	378.7
C-H	O=CN([CH]c1ccc(F)cc1)CC1CO1 + hydrogen atom, [H]	367.8
C-N	O=C[N]CC1CO1 + [CH2]c1ccc(F)cc1	349.8